Calculated torsional energies (isolated molecules, the rest relaxed at each angle, atoms numbered as in the SMILES, hydrogens last, ±0.1 kcal/mol)

FC(F)[C@@H]1C=C1C1CC1:

| C5-C6-C7-C8 angle (degrees) | torsional energy (kcal/mol) |
| --- | --- |
| -120 | 2.4 |
| -60 | 1.2 |
| 0 | 1.5 |
| 60 | 3.2 |
| 120 | 0.6 |
| 180 | 0.8 |

COc1ccc(/C=C/Cl)cc1:

| C1-O2-C3-C4 angle (degrees) | torsional energy (kcal/mol) |
| --- | --- |
| -120 | 3.0 |
| -60 | 3.0 |
| 0 | 0.0 |
| 60 | 3.0 |
| 120 | 3.0 |
| 180 | 0.2 |

CC#C[C@@H]1N[C@@H]1Cc1ccccc1:

| C6-C7-C8-C9 angle (degrees) | torsional energy (kcal/mol) |
| --- | --- |
| -120 | 0.1 |
| -60 | 0.8 |
| 0 | 1.4 |
| 60 | 0.1 |
| 120 | 0.8 |
| 180 | 1.4 |

O=[N+]([O-])/C=C/CF:

| C4-C5-C6-F7 angle (degrees) | torsional energy (kcal/mol) |
| --- | --- |
| -120 | 1.5 |
| -60 | 3.5 |
| 0 | 0.0 |
| 60 | 3.5 |
| 120 | 1.5 |
| 180 | 2.8 |